Computed reaction enthalpies from bond strengths (gas phase, 298.15 K, bond dissociation enthalpies in kcal/mol, ±0.5 kcal/mol):

O=C1CCC1C(F)F + hydrogen bromide, Br → FC(F)Br + O=C1CCC1: ΔH 11.5 kcal/mol
  broken: C-C in O=C1CCC1C(F)F 87.8, Br-H in hydrogen bromide, Br 87.2
  formed: C-Br in FC(F)Br 70.0, C-H in O=C1CCC1 93.5

O=C1CCC1Cl + hydrogen peroxide, OO → O=C1CCC1(O)Cl + water, O: ΔH -68.4 kcal/mol
  broken: C-H in O=C1CCC1Cl 87.5, O-O in hydrogen peroxide, OO 50.1
  formed: C-O in O=C1CCC1(O)Cl 87.4, H-O in water, O 118.6